Vibrations, computed (isolated molecules, harmonic)

CC(C)(C)c1cccc(N[C@]2(C)CCSC2)c1, C15H23NS:

Vibrational wavenumbers, cm⁻¹: 22, 44, 57, 69, 100, 128, 175, 187, 221, 230, 246, 268, 278, 296, 322, 324, 335, 347, 350, 385, 390, 441, 459, 473, 500, 532, 538, 597, 636, 656, 707, 710, 714, 755, 794, 804, 838, 868, 878, 888, 911, 930, 945, 955, 961, 962, 981, 984, 1006, 1017, 1028, 1049, 1053, 1084, 1113, 1114, 1148, 1170, 1192, 1199, 1239, 1245, 1249, 1260, 1274, 1287, 1305, 1325, 1338, 1354, 1361, 1398, 1400, 1411, 1429, 1450, 1483, 1487, 1488, 1489, 1492, 1495, 1508, 1510, 1512, 1513, 1516, 1526, 1554, 1637, 1657, 3026, 3028, 3033, 3034, 3038, 3068, 3070, 3089, 3102, 3103, 3109, 3110, 3112, 3115, 3117, 3125, 3128, 3129, 3163, 3189, 3219, 3224, 3576
Zero-point energy: 220.8 kcal/mol
Entropy at 298.15 K (vibrations below 60 cm^-1 counted as 60): 555.3 J/(mol K)
Rotational constants (GHz): 0.763, 0.234, 0.196

C[C@H]1[C@H](C[C@H](NN)NO)CCC[C@@H]1[N+](=O)[O-], C9H20N4O3:

Vibrational wavenumbers, cm⁻¹: 34, 38, 50, 72, 98, 112, 128, 171, 191, 193, 231, 251, 282, 292, 308, 324, 326, 340, 375, 405, 420, 440, 515, 536, 560, 606, 658, 728, 755, 788, 824, 850, 866, 886, 913, 919, 942, 957, 973, 991, 1001, 1026, 1039, 1057, 1082, 1096, 1096, 1133, 1144, 1165, 1187, 1200, 1220, 1234, 1264, 1280, 1297, 1308, 1324, 1328, 1344, 1354, 1362, 1368, 1377, 1386, 1390, 1401, 1407, 1413, 1415, 1425, 1480, 1488, 1490, 1497, 1500, 1508, 1522, 1525, 1607, 1678, 3003, 3012, 3024, 3031, 3033, 3038, 3041, 3046, 3088, 3090, 3091, 3098, 3105, 3110, 3134, 3444, 3481, 3541, 3560, 3834
Zero-point energy: 198.1 kcal/mol
Entropy at 298.15 K (vibrations below 60 cm^-1 counted as 60): 546.5 J/(mol K)
Rotational constants (GHz): 1.114, 0.238, 0.225

C[C@H]1[C@@H](C[C@H](NN)NO)CCC[C@H]1[N+](=O)[O-], C9H20N4O3:

Vibrational wavenumbers, cm⁻¹: 33, 46, 64, 76, 102, 109, 141, 151, 196, 215, 232, 256, 285, 288, 314, 320, 332, 341, 354, 379, 447, 480, 519, 537, 582, 589, 687, 690, 756, 792, 806, 845, 861, 874, 886, 907, 926, 962, 966, 1001, 1006, 1022, 1039, 1060, 1071, 1079, 1117, 1127, 1141, 1174, 1189, 1197, 1212, 1239, 1273, 1278, 1300, 1313, 1314, 1333, 1338, 1344, 1356, 1362, 1372, 1384, 1394, 1399, 1407, 1414, 1424, 1437, 1486, 1493, 1497, 1505, 1511, 1511, 1520, 1528, 1602, 1673, 3018, 3024, 3029, 3033, 3048, 3060, 3066, 3067, 3072, 3081, 3088, 3089, 3116, 3120, 3128, 3468, 3485, 3487, 3585, 3845
Zero-point energy: 198.3 kcal/mol
Entropy at 298.15 K (vibrations below 60 cm^-1 counted as 60): 544.3 J/(mol K)
Rotational constants (GHz): 0.880, 0.284, 0.247

C[C@H]1[C@@H](C[C@H](NN)NO)CCC[C@@H]1[N+](=O)[O-], C9H20N4O3:

Vibrational wavenumbers, cm⁻¹: 33, 42, 56, 59, 115, 133, 150, 168, 186, 204, 236, 255, 281, 296, 312, 325, 342, 352, 375, 414, 435, 451, 511, 529, 564, 639, 657, 725, 761, 794, 807, 858, 864, 891, 903, 916, 922, 958, 978, 993, 1002, 1016, 1038, 1059, 1064, 1082, 1109, 1117, 1124, 1141, 1183, 1205, 1223, 1248, 1257, 1272, 1296, 1314, 1321, 1327, 1342, 1348, 1363, 1372, 1375, 1380, 1392, 1400, 1412, 1413, 1419, 1424, 1484, 1488, 1499, 1503, 1506, 1515, 1516, 1525, 1608, 1681, 3017, 3022, 3029, 3033, 3038, 3040, 3049, 3051, 3084, 3091, 3094, 3109, 3110, 3116, 3118, 3445, 3486, 3543, 3557, 3833
Zero-point energy: 198.3 kcal/mol
Entropy at 298.15 K (vibrations below 60 cm^-1 counted as 60): 542.2 J/(mol K)
Rotational constants (GHz): 1.002, 0.269, 0.239

C[C@]12CS[C@H](N)[C@H]1CC[C@H](/C=C\c1cncnn1)C2, C14H20N4S:

Vibrational wavenumbers, cm⁻¹: 24, 31, 47, 90, 98, 139, 164, 178, 202, 222, 244, 264, 293, 301, 312, 340, 361, 369, 381, 403, 414, 445, 498, 530, 538, 544, 590, 625, 644, 682, 720, 752, 767, 771, 792, 827, 851, 869, 881, 902, 929, 934, 957, 972, 995, 997, 1000, 1008, 1038, 1046, 1061, 1077, 1088, 1097, 1111, 1134, 1150, 1152, 1182, 1189, 1219, 1224, 1231, 1248, 1258, 1265, 1278, 1283, 1298, 1315, 1329, 1338, 1365, 1375, 1389, 1398, 1407, 1413, 1423, 1438, 1469, 1476, 1484, 1496, 1498, 1507, 1521, 1542, 1608, 1667, 1688, 3003, 3008, 3021, 3027, 3039, 3061, 3069, 3071, 3074, 3079, 3080, 3101, 3114, 3122, 3129, 3164, 3168, 3211, 3515, 3600
Zero-point energy: 207.7 kcal/mol
Entropy at 298.15 K (vibrations below 60 cm^-1 counted as 60): 551.9 J/(mol K)
Rotational constants (GHz): 0.724, 0.187, 0.166

C[C@]12CS[C@H](N)[C@H]1CC[C@@H](/C=C\c1cncnn1)C2, C14H20N4S:

Vibrational wavenumbers, cm⁻¹: 24, 34, 50, 68, 79, 140, 154, 179, 221, 234, 253, 277, 296, 304, 316, 328, 375, 384, 388, 398, 416, 458, 480, 491, 538, 548, 577, 606, 639, 709, 728, 761, 770, 792, 802, 824, 852, 865, 885, 903, 914, 936, 949, 963, 988, 999, 1005, 1011, 1040, 1041, 1065, 1078, 1088, 1104, 1122, 1133, 1137, 1155, 1178, 1192, 1201, 1207, 1230, 1241, 1252, 1272, 1302, 1306, 1308, 1318, 1335, 1360, 1370, 1376, 1384, 1391, 1398, 1413, 1431, 1440, 1456, 1487, 1491, 1494, 1503, 1507, 1512, 1541, 1608, 1666, 1692, 3004, 3014, 3024, 3029, 3038, 3046, 3049, 3060, 3080, 3088, 3092, 3100, 3104, 3116, 3133, 3184, 3187, 3210, 3501, 3590
Zero-point energy: 207.8 kcal/mol
Entropy at 298.15 K (vibrations below 60 cm^-1 counted as 60): 554.5 J/(mol K)
Rotational constants (GHz): 0.846, 0.165, 0.157